**Conformers (computed, isolated molecules, atoms numbered as in the SMILES, hydrogens last, ±0.1 kcal/mol)**

Cc1ccc([C@@H](O)[C@@H](O)C[N+](=O)[O-])cc1:

| conformer | shape | energy above the lowest (kcal/mol) |
| --- | --- | --- |
| 1 | C4-C5-C6-O7 -12°; C5-C6-O7-H22 175°; C5-C6-C8-O9 180°; C6-C8-O9-H24 172°; C6-C8-C10-N11 173°; hydrogen bond O7-H···O9 2.22 Å; hydrogen bond O9-H···O13 2.00 Å | 0.00 |
| 2 | C4-C5-C6-O7 163°; C5-C6-O7-H22 -175°; C5-C6-C8-O9 175°; C6-C8-O9-H24 98°; C6-C8-C10-N11 -65°; hydrogen bond O9-H···O13 1.93 Å | 1.91 |
| 3 | C4-C5-C6-O7 142°; C5-C6-O7-H22 -46°; C5-C6-C8-O9 63°; C6-C8-O9-H24 -173°; C6-C8-C10-N11 175°; hydrogen bond O9-H···O13 2.13 Å | 1.92 |
| 4 | C4-C5-C6-O7 141°; C5-C6-O7-H22 -51°; C5-C6-C8-O9 63°; C6-C8-O9-H24 73°; C6-C8-C10-N11 -56°; hydrogen bond O9-H···O13 2.06 Å | 2.29 |
| 5 | C4-C5-C6-O7 143°; C5-C6-O7-H22 -48°; C5-C6-C8-O9 -63°; C6-C8-O9-H24 -49°; C6-C8-C10-N11 75° | 2.83 |

Cc1ccc([C@@H](O)[C@@H](O)Cc2ccncc2)cc1:

| conformer | shape | energy above the lowest (kcal/mol) |
| --- | --- | --- |
| 1 | C4-C5-C6-O7 121°; C5-C6-O7-H25 -41°; C5-C6-C8-O9 -71°; C6-C8-O9-H27 -48°; C6-C8-C10-C11 62°; hydrogen bond O9-H···O7 2.16 Å | 0.00 |
| 2 | C4-C5-C6-O7 140°; C5-C6-O7-H25 -53°; C5-C6-C8-O9 59°; C6-C8-O9-H27 -55°; C6-C8-C10-C11 -55° | 0.05 |
| 3 | C4-C5-C6-O7 135°; C5-C6-O7-H25 -43°; C5-C6-C8-O9 -69°; C6-C8-O9-H27 -53°; C6-C8-C10-C11 166° | 0.71 |
| 4 | C4-C5-C6-O7 141°; C5-C6-O7-H25 -51°; C5-C6-C8-O9 57°; C6-C8-O9-H27 -62°; C6-C8-C10-C11 171° | 0.71 |
| 5 | C4-C5-C6-O7 7°; C5-C6-O7-H25 59°; C5-C6-C8-O9 -176°; C6-C8-O9-H27 34°; C6-C8-C10-C11 -59°; hydrogen bond O9-H···O7 2.11 Å | 0.92 |